Conformers, calculated (isolated molecules, atoms numbered as in the SMILES, hydrogens last, ±0.4 kJ/mol):

**O=C[C@H]1CNC(=O)C1**

conformer: shape, ΔE (kJ/mol)
1: O1-C2-C3-C4 10°, 0.0
2: O1-C2-C3-C4 1°, 1.6
3: O1-C2-C3-C4 118°, 2.9
4: O1-C2-C3-C4 123°, 4.8

**CP(C)[C@H](O)CCF**

1: C1-P2-C4-O5 -50°; P2-C4-O5-H16 -170°; P2-C4-C6-C7 -164°; C4-C6-C7-F8 -60°, 0.0
2: C1-P2-C4-O5 -62°; P2-C4-O5-H16 -82°; P2-C4-C6-C7 57°; C4-C6-C7-F8 57°, 2.9
3: C1-P2-C4-O5 -54°; P2-C4-O5-H16 150°; P2-C4-C6-C7 179°; C4-C6-C7-F8 56°, 3.2
4: C1-P2-C4-O5 -50°; P2-C4-O5-H16 62°; P2-C4-C6-C7 -174°; C4-C6-C7-F8 176°, 5.2
5: C1-P2-C4-O5 83°; P2-C4-O5-H16 45°; P2-C4-C6-C7 -176°; C4-C6-C7-F8 176°, 6.9

**C1CC[C@H]2OCOCC[C@H]2C1**

1: O5 on C4 axial; C9 on C10 equatorial, 0.0
2: O5 on C4 equatorial; C9 on C10 axial, 11.8
3: differs in other angles, 15.7
4: differs in other angles, 17.0

**CC(=O)CCO[SiH2]CCO**

1: C1-C2-C4-C5 -116°; C2-C4-C5-O6 61°; C4-C5-O6-Si7 -159°; C5-O6-Si7-C8 111°; O6-Si7-C8-C9 -37°; hydrogen bond O10-H···O3 2.04 Å, 0.0
2: C1-C2-C4-C5 153°; C2-C4-C5-O6 -64°; C4-C5-O6-Si7 136°; C5-O6-Si7-C8 -150°; O6-Si7-C8-C9 84°; hydrogen bond O10-H···O3 2.01 Å, 4.6
3: C1-C2-C4-C5 -155°; C2-C4-C5-O6 70°; C4-C5-O6-Si7 -168°; C5-O6-Si7-C8 172°; O6-Si7-C8-C9 57°, 14.3
4: C1-C2-C4-C5 -175°; C2-C4-C5-O6 -180°; C4-C5-O6-Si7 -178°; C5-O6-Si7-C8 179°; O6-Si7-C8-C9 59°, 15.1
5: C1-C2-C4-C5 -177°; C2-C4-C5-O6 -179°; C4-C5-O6-Si7 178°; C5-O6-Si7-C8 63°; O6-Si7-C8-C9 56°, 16.5

**N#Cc1nc(S)cs1**

1: N4-C5-S6-H9 1°, 0.0
2: N4-C5-S6-H9 -179°, 2.8

**CS(=O)(=O)c1ncn(C(N)=O)n1**

1: C1-S2-C5-N6 0°; C7-N8-C9-N10 180°; N8-C9-N10-H17 -180°, 0.0
2: C1-S2-C5-N6 180°; C7-N8-C9-N10 180°; N8-C9-N10-H17 179°, 5.3